## Computed effects of one substituent (isolated molecules, 298.15 K, from a machine-learned potential, ±0.02 eV)

### Bond dissociation enthalpy

substituent	molecule	product	bond dissociation enthalpy (eV)
aminomethyl	CC(C)(C)c1cnccc1CN	CC(C)(C)c1cn[c]cc1CN + [H]	4.660
mercapto	CC(C)(C)c1cnccc1S	CC(C)(C)c1cn[c]cc1S + [H]	4.664
tert-butyl	CC(C)(C)c1ccncc1C(C)(C)C	CC(C)(C)c1c[c]ncc1C(C)(C)C + [H]	4.668
methoxycarbonyl	COC(=O)c1ccncc1C(C)(C)C	COC(=O)c1c[c]ncc1C(C)(C)C + [H]	4.671
fluoro	CC(C)(C)c1cnccc1F	CC(C)(C)c1cn[c]cc1F + [H]	4.677
carboxy	CC(C)(C)c1cnccc1C(=O)O	CC(C)(C)c1cn[c]cc1C(=O)O + [H]	4.677
chloro	CC(C)(C)c1cnccc1Cl	CC(C)(C)c1cn[c]cc1Cl + [H]	4.679
acetoxy	CC(=O)Oc1ccncc1C(C)(C)C	CC(=O)Oc1c[c]ncc1C(C)(C)C + [H]	4.679

substituent	molecule	product	bond dissociation enthalpy (eV)
dimethylamino	CN(C)c1cccc(CCF)c1	CN(C)c1c[c]ccc1 + [CH2]CF	4.488
methoxy	COc1cccc(CCF)c1	COc1c[c]ccc1 + [CH2]CF	4.489
aminomethyl	NCc1cccc(CCF)c1	NCc1c[c]ccc1 + [CH2]CF	4.491
benzyl	FCCc1cccc(Cc2ccccc2)c1	[CH2]CF + [c]1cccc(Cc2ccccc2)c1	4.499
formyl	O=Cc1cccc(CCF)c1	O=Cc1c[c]ccc1 + [CH2]CF	4.504
methoxycarbonyl	COC(=O)c1cccc(CCF)c1	COC(=O)c1c[c]ccc1 + [CH2]CF	4.505
methylsulfonyl	CS(=O)(=O)c1cccc(CCF)c1	CS(=O)(=O)c1c[c]ccc1 + [CH2]CF	4.519
nitro	O=[N+]([O-])c1cccc(CCF)c1	O=[N+]([O-])c1c[c]ccc1 + [CH2]CF	4.527

### Proton affinity

substituent	molecule	product	proton affinity (eV)
bromo	OCc1ccc(Br)cn1	OCc1ccc(Br)c[nH+]1	9.675
carboxy	O=C(O)c1ccc(CO)nc1	O=C(O)c1ccc(CO)[nH+]c1	9.685
methoxycarbonyl	COC(=O)c1ccc(CO)nc1	COC(=O)c1ccc(CO)[nH+]c1	9.789
mercapto	OCc1ccc(S)cn1	OCc1ccc(S)c[nH+]1	9.815
hydroxy	OCc1ccc(O)cn1	OCc1ccc(O)c[nH+]1	9.870
methylthio	CSc1ccc(CO)nc1	CSc1ccc(CO)[nH+]c1	9.960
methyl	Cc1ccc(CO)nc1	Cc1ccc(CO)[nH+]c1	9.988
aminomethyl	NCc1ccc(CO)nc1	NCc1ccc(CO)[nH+]c1	10.089